**Geometry and vibrations, computed (gas phase, Å, at the energy minimum)**

**C=C(CO/C=C/C)C(F)F, C7H10F2O**

20
C=C(CO/C=C/C)C(F)F C7H10F2O
H 0.9938 0.6775 1.8164
C -2.3102 -0.6306 -1.5049
F -3.2415 -0.4612 -2.4735
H -0.9414 0.3692 0.7226
C -1.4562 0.5902 -1.3416
C -0.4462 0.5102 -0.2426
H 3.4022 0.2375 2.6287
C -1.6050 1.6618 -2.1148
O 0.3908 -0.6056 -0.5082
H -2.3602 1.6970 -2.8846
H 3.2406 -1.4376 2.1042
C 2.6922 -0.5774 2.4852
C 1.5943 -0.1807 1.5474
H 0.1461 1.4273 -0.2027
H 1.9388 -1.7171 0.1355
H 2.2968 -0.8387 3.4670
C 1.3508 -0.8563 0.4233
H -1.7340 -1.5242 -1.7363
F -2.9815 -0.8673 -0.3396
H -0.9702 2.5260 -1.9814

Vibrational wavenumbers, cm⁻¹: 40, 52, 76, 123, 153, 200, 212, 262, 329, 332, 337, 449, 508, 534, 626, 726, 734, 796, 912, 938, 958, 967, 1004, 1022, 1046, 1067, 1101, 1138, 1146, 1226, 1258, 1303, 1328, 1364, 1390, 1399, 1425, 1440, 1463, 1490, 1508, 1516, 1714, 1723, 3018, 3033, 3069, 3095, 3115, 3116, 3162, 3189, 3196, 3260
Zero-point energy: 422 kJ/mol
Entropy at 298.15 K (vibrations below 60 cm^-1 counted as 60): 434.2 J/(mol K)
Rotational constants (GHz): 3.097, 0.549, 0.509

**C=C(CO/C=C\C)C(F)F, C7H10F2O**

20
C=C(CO/C=C\C)C(F)F C7H10F2O
H -1.5262 2.0938 -1.5154
C -0.1754 -0.0523 1.3803
C -0.1201 -1.4448 0.8133
C 0.2741 -2.5229 1.7661
C 0.6951 1.2608 -0.3422
H 0.2533 -3.5164 1.3232
F 1.5316 -2.2959 2.2427
H -0.6666 -0.9808 -1.1625
H 1.6413 0.9131 0.0556
O -0.4097 0.9287 0.3932
C -0.3929 -1.7472 -0.4532
H -0.7470 2.1947 -3.0995
H -0.3413 -2.7697 -0.8007
H 0.7513 0.1622 1.9207
C 0.6106 1.9850 -1.4561
H 1.5453 2.2293 -1.9408
H -0.7129 3.5748 -2.0168
C -0.6659 2.4857 -2.0521
H -0.9961 0.0227 2.0916
F -0.5487 -2.5207 2.8526

Vibrational wavenumbers, cm⁻¹: 26, 34, 64, 101, 118, 159, 212, 242, 300, 375, 413, 451, 548, 555, 643, 720, 742, 755, 840, 932, 940, 958, 978, 988, 1058, 1061, 1080, 1134, 1148, 1173, 1270, 1305, 1334, 1371, 1382, 1398, 1422, 1444, 1467, 1497, 1500, 1507, 1717, 1731, 3030, 3037, 3094, 3107, 3113, 3136, 3157, 3161, 3197, 3254
Zero-point energy: 421 kJ/mol
Entropy at 298.15 K (vibrations below 60 cm^-1 counted as 60): 439.4 J/(mol K)
Rotational constants (GHz): 3.260, 0.563, 0.556

**CC(=O)OC/N=C/C(=O)O, C5H7NO4**

17
CC(=O)OC/N=C/C(=O)O C5H7NO4
H -3.4265 -1.0948 -0.0222
H 3.6995 1.6598 0.5087
H 2.7704 1.2437 -0.9581
O -2.3109 -2.1462 -2.5800
H 3.3581 -0.0335 0.0978
H -0.8659 1.3936 1.1496
O -3.5934 -1.5951 -0.8377
H -0.3663 -0.8618 -1.3705
O 1.5710 1.5764 1.9484
C -2.4457 -1.6049 -1.5180
N -1.5470 -0.3371 0.2760
C 1.7093 1.0407 0.8818
C -0.5278 0.3724 0.9826
C 2.9705 0.9835 0.0780
O 0.7025 0.3832 0.2590
H -0.3814 -0.1023 1.9514
C -1.3163 -0.8776 -0.8470

Vibrational wavenumbers, cm⁻¹: 30, 54, 67, 92, 168, 172, 218, 238, 277, 412, 509, 568, 601, 644, 684, 696, 718, 928, 964, 966, 993, 1069, 1073, 1092, 1093, 1254, 1271, 1290, 1332, 1398, 1415, 1429, 1481, 1488, 1497, 1710, 1810, 1840, 3068, 3077, 3125, 3144, 3164, 3186, 3659
Zero-point energy: 335 kJ/mol
Entropy at 298.15 K (vibrations below 60 cm^-1 counted as 60): 430.2 J/(mol K)
Rotational constants (GHz): 3.829, 0.525, 0.465